**Electron affinities of radicals (computed, isolated molecules, 298.15 K, ±2 kJ/mol)**

radical,anion,electron affinity (kJ/mol)
C#CCN(C)C(=O)[CH]C(C)(C)C,C#CCN(C)C(=O)[CH-]C(C)(C)C,171
[C]#CCN(C)C(=O)CC(C)(C)C,[C-]#CCN(C)C(=O)CC(C)(C)C,329